Bond dissociation enthalpies (computed, isolated molecules, 298.15 K, ±2 kJ/mol):

**COc1cocc1C(C)C**

bond	radicals formed	bond dissociation enthalpy (kJ/mol)
C-H	COc1[c]occ1C(C)C + [H]	503
C-H	COc1co[c]c1C(C)C + [H]	499
C-C	COc1[c]coc1 + C[CH]C	460
C-O	C[O] + CC(C)c1[c]coc1	440
C-H	[CH2]C(C)c1cocc1OC + [H]	430
C-H	[CH2]Oc1cocc1C(C)C + [H]	411
C-H	COc1cocc1[C](C)C + [H]	369
C-C	C[CH]c1cocc1OC + [CH3]	326
C-O	[CH3] + CC(C)c1cocc1[O]	246

**COc1cocc1C1CC1**

bond	radicals formed	bond dissociation enthalpy (kJ/mol)
C-C	COc1[c]coc1 + [CH]1CC1	504
C-H	COc1[c]occ1C1CC1 + [H]	503
C-H	COc1co[c]c1C1CC1 + [H]	500
C-H	COc1cocc1C1[CH]C1 + [H]	456
C-O	C[O] + [c]1cocc1C1CC1	438
C-H	COc1cocc1[C]1CC1 + [H]	415
C-H	[CH2]Oc1cocc1C1CC1 + [H]	412
C-O	[CH3] + [O]c1cocc1C1CC1	243

**COc1cocc1C=O**

bond	radicals formed	bond dissociation enthalpy (kJ/mol)
C-H	COc1[c]occ1C=O + [H]	507
C-H	COc1co[c]c1C=O + [H]	503
C-C	COc1[c]coc1 + [CH]=O	444
C-O	C[O] + O=Cc1[c]coc1	442
C-H	[CH2]Oc1cocc1C=O + [H]	413
C-H	COc1cocc1[C]=O + [H]	378
C-O	[CH3] + [O]c1cocc1C=O	257

**COc1cocc1CN**

bond	radicals formed	bond dissociation enthalpy (kJ/mol)
C-H	COc1[c]occ1CN + [H]	504
C-H	COc1co[c]c1CN + [H]	500
C-O	C[O] + NCc1[c]coc1	443
C-C	COc1[c]coc1 + [CH2]N	437
N-H	COc1cocc1C[NH] + [H]	422
C-H	[CH2]Oc1cocc1CN + [H]	412
C-H	COc1cocc1[CH]N + [H]	347
C-N	[CH2]c1cocc1OC + [NH2]	312
C-O	[CH3] + NCc1cocc1[O]	247

**COc1cocc1CO**

bond	radicals formed	bond dissociation enthalpy (kJ/mol)
C-H	COc1[c]occ1CO + [H]	505
C-H	COc1co[c]c1CO + [H]	501
C-C	COc1[c]coc1 + [CH2]O	452
C-O	C[O] + OCc1[c]coc1	444
O-H	COc1cocc1C[O] + [H]	443
C-H	[CH2]Oc1cocc1CO + [H]	413
C-H	COc1cocc1[CH]O + [H]	359
C-O	[CH2]c1cocc1OC + [OH]	345
C-O	[CH3] + [O]c1cocc1CO	246

**COc1cocc1F**

bond	radicals formed	bond dissociation enthalpy (kJ/mol)
C-F	COc1[c]coc1 + [F]	528
C-H	COc1co[c]c1F + [H]	508
C-H	COc1[c]occ1F + [H]	504
C-O	C[O] + Fc1[c]coc1	437
C-H	[CH2]Oc1cocc1F + [H]	412
C-O	[CH3] + [O]c1cocc1F	254

**COc1cocc1O**

bond	radicals formed	bond dissociation enthalpy (kJ/mol)
C-H	COc1co[c]c1O + [H]	507
C-H	COc1[c]occ1O + [H]	503
C-O	COc1[c]coc1 + [OH]	479
C-O	C[O] + Oc1[c]coc1	443
C-H	[CH2]Oc1cocc1O + [H]	412
O-H	COc1cocc1[O] + [H]	344
C-O	[CH3] + [O]c1cocc1O	238

**COc1cocc1OC**

bond	radicals formed	bond dissociation enthalpy (kJ/mol)
C-H	COc1[c]occ1OC + [H]	503
C-O	C[O] + COc1[c]coc1	436
C-H	[CH2]Oc1cocc1OC + [H]	411
C-O	[CH3] + COc1cocc1[O]	247